Computed enthalpies of isomers of C8H11NO4 (isolated molecules, 298.15 K, ±1 kJ/mol):

isomer: relative enthalpy (kJ/mol)
CC(=O)O[C@@H]1CC[C@@H](C(N)=O)C1=O: 0
CC(=O)O[C@@H]1CC[C@H](C(N)=O)C1=O: 1